# Computed conformers of Cc1ccc(CC(=O)OC(=O)CN(C)C)cc1 (isolated molecules, atoms numbered as in the SMILES, hydrogens last, machine-learned potential, ±0.004 eV)

| conformer | shape | ΔE (eV) |
| --- | --- | --- |
| 1 | C4-C5-C6-C7 -95°; C5-C6-C7-O8 -19°; C6-C7-O9-C10 -145°; C7-O9-C10-O11 -152°; O9-C10-C12-N13 32° | 0.000 |
| 2 | C4-C5-C6-C7 105°; C5-C6-C7-O8 -3°; C6-C7-O9-C10 -149°; C7-O9-C10-O11 -148°; O9-C10-C12-N13 32° | 0.004 |
| 3 | C4-C5-C6-C7 100°; C5-C6-C7-O8 104°; C6-C7-O9-C10 -149°; C7-O9-C10-O11 -149°; O9-C10-C12-N13 31° | 0.034 |
| 4 | C4-C5-C6-C7 60°; C5-C6-C7-O8 -134°; C6-C7-O9-C10 42°; C7-O9-C10-O11 22°; O9-C10-C12-N13 -173° | 0.050 |
| 5 | C4-C5-C6-C7 -81°; C5-C6-C7-O8 104°; C6-C7-O9-C10 161°; C7-O9-C10-O11 147°; O9-C10-C12-N13 -156° | 0.087 |